Computed isomers (gas phase, 298.15 K, machine-learned potential, ±1.9 kJ/mol)

C6H9Cl

{"isomer": "CCC=C=CCCl", "delta_h_relative_to_the_lowest_isomer_listed_kj_per_mol": 23.8}
{"isomer": "C[C@H]1C=C(CCl)C1", "delta_h_relative_to_the_lowest_isomer_listed_kj_per_mol": 1.3}
{"isomer": "Cl/C=C\\C1CCC1", "delta_h_relative_to_the_lowest_isomer_listed_kj_per_mol": 0.0}
{"isomer": "C#CC[C@H](C)CCl", "delta_h_relative_to_the_lowest_isomer_listed_kj_per_mol": 19.3}
{"isomer": "C#CCCCCCl", "delta_h_relative_to_the_lowest_isomer_listed_kj_per_mol": 26.7}
{"isomer": "CC#CCCCCl", "delta_h_relative_to_the_lowest_isomer_listed_kj_per_mol": 10.0}

C8H10BNO3

{"isomer": "O=N[C@H](Cc1ccccc1)B(O)O", "delta_h_relative_to_the_lowest_isomer_listed_kj_per_mol": 276.5}
{"isomer": "CC(=O)Nc1ccc(B(O)O)cc1", "delta_h_relative_to_the_lowest_isomer_listed_kj_per_mol": 0.0}